## Reaction enthalpies from bond strengths (computed, isolated molecules, 298.15 K, bond dissociation enthalpies in kJ/mol, from a machine-learned potential, ±2 kJ/mol)

COC(=O)CC(Cl)C(=O)O + O -> COC(=O)O + CC(Cl)C(=O)O: ΔH -9.7 kJ/mol
  broken: C-C in COC(=O)CC(Cl)C(=O)O 388.2, O-H in O 496.4
  formed: C-O in COC(=O)O 468.3, C-H in CC(Cl)C(=O)O 426.0

Cc1ccc(C2CSCS2)cc1 + ClCl -> Cc1ccc(Cl)cc1 + ClC1CSCS1: ΔH -82.4 kJ/mol
  broken: C-C in Cc1ccc(C2CSCS2)cc1 395.3, Cl-Cl in ClCl 242.0
  formed: C-Cl in Cc1ccc(Cl)cc1 406.8, C-Cl in ClC1CSCS1 312.9

C=CC1CCC(=O)C(F)C1 + F -> C=CF + O=C1CCCCC1F: ΔH 52.4 kJ/mol
  broken: C-C in C=CC1CCC(=O)C(F)C1 419.1, F-H in F 570.3
  formed: C-F in C=CF 519.4, C-H in O=C1CCCCC1F 417.6